Calculated geometry of OC[C@H]1CC[C@H](Oc2ccccc2)C1, C12H16O2 (gas phase, Å, at the energy minimum)

30
C12H16O2
C -2.410 -0.165 0.464
H 2.144 0.535 -1.833
H -4.100 -0.124 1.774
C 1.987 0.094 0.293
C 1.236 -1.403 -1.503
H -0.638 -1.921 -0.498
H -1.677 2.199 -1.841
C 0.760 -0.730 0.726
H 4.004 0.522 0.888
C -1.727 0.496 -0.555
C -4.070 1.598 0.498
H 0.933 -1.414 -2.548
C -2.221 1.706 -1.048
H 3.287 -0.691 -1.291
C 2.271 -0.320 -1.173
H -3.752 3.188 -0.914
O 3.544 -1.482 1.168
C -3.578 0.395 0.981
H 0.112 -0.188 1.413
H 4.303 -1.610 1.738
C 0.069 -1.094 -0.582
H 2.901 0.179 2.235
O -0.589 0.045 -1.147
C -3.382 2.250 -0.524
H 1.623 -2.388 -1.241
H -4.973 2.025 0.909
C 3.171 -0.108 1.214
H 1.733 1.155 0.326
H -2.047 -1.098 0.864
H 1.086 -1.651 1.212

Rotational constants (GHz): 1.693, 0.339, 0.324